## Deprotonation enthalpy by substituent, calculated (gas phase, 298.15 K, from a machine-learned potential, ±0.6 kcal/mol)

substituent	molecule	product	deprotonation enthalpy (kcal/mol)
methoxycarbonyl	COC(=O)N1CC(CN)CC1=O	COC(=O)N1CC(CN)[CH-]C1=O	358.5
hydroxy	NCC1CC(=O)N(O)C1	NCC1[CH-]C(=O)N(O)C1	359.0
chloro	NCC1CC(=O)N(Cl)C1	NCC1[CH-]C(=O)N(Cl)C1	360.4
acetoxy	CC(=O)ON1CC(CN)CC1=O	CC(=O)ON1CC(CN)[CH-]C1=O	360.6
phenyl	NCC1CC(=O)N(c2ccccc2)C1	NCC1[CH-]C(=O)N(c2ccccc2)C1	362.0
hydroxymethyl	NCC1CC(=O)N(CO)C1	NCC1[CH-]C(=O)N(CO)C1	364.7
benzyl	NCC1CC(=O)N(Cc2ccccc2)C1	NCC1[CH-]C(=O)N(Cc2ccccc2)C1	368.5
cyclopropyl	NCC1CC(=O)N(C2CC2)C1	NCC1[CH-]C(=O)N(C2CC2)C1	370.9